Computed deprotonation enthalpies (gas phase, 298.15 K, ±0.5 kcal/mol):

**C=Cc1csc(O)n1**

ion formed: atom | deprotonation enthalpy (kcal/mol)
- C=Cc1csc([O-])n1: O | 329.9

**CC(=O)c1cc(C#N)no1**

- [CH2-]C(=O)c1cc(C#N)no1: C | 343.2

**C#CCC(=O)c1cccc(C2CC2)c1**

- C#C[CH-]C(=O)c1cccc(C2CC2)c1: C | 346.5
- [C-]#CCC(=O)c1cccc(C2CC2)c1: C | 368.9

**COC(=O)CC=CC(=O)CC(=O)O**

- COC(=O)[CH-]C=CC(=O)CC(=O)O: C | 319.1
- COC(=O)CC=CC(=O)[CH-]C(=O)O: C | 326.0
- COC(=O)CC=CC(=O)CC(=O)[O-]: O | 335.2

**CC(=O)N1CCOC(C#N)C1**

- CC(=O)N1CCO[C-](C#N)C1: C | 363.0
- [CH2-]C(=O)N1CCOC(C#N)C1: C | 364.2

**O=C(O)c1coc(O)n1**

- O=C(O)c1coc([O-])n1: O | 315.7
- O=C([O-])c1coc(O)n1: O | 338.9

**CSc1ccc2cccc(CO)c2c1**

- CSc1ccc2cccc(C[O-])c2c1: O | 364.9